Tautomeric equilibria (calculated, gas phase, 298.15 K, machine-learned potential, ±0.4 kcal/mol):

tautomer A	tautomer B	ΔH (A to B) (kcal/mol)	ΔG (A to B) (kcal/mol)	B at equilibrium (%)
O=C(O)CNC1CC1	OC(O)=CNC1CC1	23.7	23.6	<1